Distorted molecules: computed positions (Å), relaxed positions (Å), forces (eV/Å, ±0.009) and work on the way back, half of force times distance (eV); atoms in the order of the SMILES, hydrogens last

C[Si](C)(C)/C=C\[C@H](O)C=O

atom x y z x0 y0 z0 Fx Fy Fz work
C1 0.651 -1.634 2.474 0.651 -1.634 2.474 -0.016 0.011 0.016 0.000
Si2 0.037 -0.455 1.165 0.037 -0.455 1.165 0.008 0.001 -0.056 0.000
C3 0.949 1.171 1.330 0.949 1.171 1.330 -0.006 0.017 0.036 0.000
C4 -1.799 -0.180 1.380 -1.799 -0.180 1.380 0.002 -0.009 0.007 0.000
C5 0.381 -1.265 -0.492 0.381 -1.265 -0.492 0.021 -0.044 0.021 0.000
C6 0.139 -0.791 -1.721 0.139 -0.791 -1.721 -0.103 0.083 -0.004 0.000
C7 -0.406 0.575 -2.031 -0.406 0.575 -2.031 -0.306 -0.616 0.725 0.000
O8 -1.402 0.514 -3.014 -1.402 0.514 -3.014 0.076 0.086 -0.075 0.000
C9 0.726 1.468 -2.496 0.726 1.468 -2.496 0.535 -8.008 15.728 0.000
O10 0.700 1.953 -3.441 0.696 2.019 -3.569 -0.384 8.786 -17.029 1.381
H11 1.722 -1.812 2.375 1.722 -1.812 2.375 0.013 -0.004 -0.006 0.000
H12 0.142 -2.596 2.405 0.142 -2.596 2.405 0.002 0.001 -0.001 0.000
H13 0.471 -1.233 3.473 0.471 -1.233 3.473 0.000 -0.006 0.003 0.000
H14 0.827 1.570 2.339 0.827 1.570 2.339 0.000 -0.006 -0.004 0.000
H15 0.583 1.927 0.635 0.583 1.927 0.635 0.001 -0.012 -0.002 0.000
H16 2.018 1.041 1.153 2.018 1.041 1.153 0.000 -0.001 -0.009 0.000
H17 -2.212 0.483 0.621 -2.212 0.483 0.621 -0.003 0.007 -0.014 0.000
H18 -2.005 0.261 2.356 -2.005 0.261 2.356 -0.004 0.005 0.017 0.000
H19 -2.338 -1.126 1.319 -2.338 -1.126 1.319 0.001 -0.001 0.002 0.000
H20 0.808 -2.266 -0.456 0.808 -2.266 -0.456 0.015 0.006 0.006 0.000
H21 0.353 -1.384 -2.606 0.353 -1.384 -2.606 -0.001 -0.019 0.007 0.000
H22 -0.801 1.029 -1.113 -0.801 1.029 -1.113 -0.026 -0.028 -0.023 0.000
H23 -1.116 1.106 -3.723 -1.116 1.106 -3.723 -0.062 -0.034 0.002 0.000
H24 1.576 1.582 -1.805 1.576 1.582 -1.805 0.233 -0.211 0.655 0.000

Sum of the work: 1.381 eV. Energy above the relaxed shape: 1.176 eV

O=CN(CO)CCc1ccccc1

atom x y z x0 y0 z0 Fx Fy Fz work
O1 1.644 1.336 -2.129 1.725 1.260 -2.033 -1.593 -0.655 1.455 0.030
C2 0.587 0.681 -1.823 0.667 0.676 -1.871 11.331 -0.623 -2.193 0.507
N3 0.701 -0.614 -1.761 0.574 -0.668 -1.734 -7.661 -1.948 2.011 0.566
C4 1.847 -1.308 -1.634 1.827 -1.397 -1.734 0.316 -4.599 -3.396 0.371
O5 2.636 -1.045 -0.642 2.646 -1.083 -0.639 1.838 -0.773 4.196 0.030
C6 -0.569 -1.361 -1.346 -0.651 -1.308 -1.297 -0.954 7.133 1.857 0.274
C7 -0.719 -1.404 0.173 -0.721 -1.514 0.220 2.332 -4.551 0.900 0.269
C8 -0.836 -0.197 0.976 -0.765 -0.203 0.954 4.235 3.445 -0.327 0.144
C9 -1.983 0.568 0.980 -1.959 0.517 1.033 -2.541 -0.028 2.025 0.024
C10 -2.099 1.657 1.836 -2.000 1.760 1.654 1.947 3.738 -2.323 0.500
C11 -0.743 2.334 2.109 -0.843 2.301 2.204 -28.806 16.131 3.854 1.357
C12 0.154 1.725 2.072 0.350 1.592 2.131 29.338 -13.781 0.563 3.808
C13 0.367 0.565 1.468 0.389 0.347 1.509 -1.041 -10.616 -2.876 1.087
H14 -0.209 1.144 -1.954 -0.300 1.195 -1.826 -7.934 3.551 -0.290 0.433
H15 2.322 -1.124 -2.543 2.340 -1.179 -2.670 1.436 0.060 -1.884 0.131
H16 1.602 -2.430 -1.654 1.602 -2.459 -1.674 0.229 1.527 0.265 -0.025
H17 2.894 -0.167 -0.768 2.915 -0.166 -0.778 0.964 2.283 0.026 0.011
H18 -1.448 -0.695 -1.673 -1.486 -0.686 -1.621 1.246 -0.884 -0.042 -0.029
H19 -0.691 -2.235 -1.790 -0.741 -2.266 -1.811 0.044 -3.950 -1.907 0.080
H20 -1.480 -2.118 0.490 -1.616 -2.099 0.440 -0.810 0.225 -0.569 0.071
H21 0.163 -2.138 0.508 0.143 -2.096 0.543 -1.035 2.017 -0.245 0.048
H22 -2.929 0.177 0.629 -2.865 0.097 0.611 0.004 -0.308 -0.387 0.016
H23 -2.994 2.357 1.802 -2.933 2.303 1.711 1.008 -1.368 0.340 0.052
H24 -0.761 3.248 2.735 -0.871 3.268 2.687 -0.405 -0.285 -0.797 0.039
H25 1.176 1.986 2.521 1.254 2.008 2.554 -1.349 0.720 -0.402 -0.051
H26 1.300 -0.314 1.492 1.319 -0.200 1.437 -2.142 3.544 0.147 0.178

Sum of the work: 9.922 eV. Energy above the relaxed shape: 8.704 eV

O=P(O)(O)OCO

atom x y z x0 y0 z0 Fx Fy Fz work
O1 -0.168 -1.282 0.843 -0.151 -1.337 0.849 -0.265 1.473 1.016 -0.040
P2 -0.684 0.124 0.748 -0.693 0.005 0.635 -2.097 -13.310 -14.967 1.647
O3 -0.372 1.014 1.718 -0.369 1.045 1.772 3.564 8.326 14.563 0.528
O4 -2.257 0.101 0.563 -2.258 0.116 0.529 -0.980 -1.045 -1.096 0.011
O5 -0.108 0.659 -0.706 -0.178 0.709 -0.667 -1.867 1.665 2.655 0.159
C6 1.232 0.349 -1.102 1.159 0.345 -1.100 -0.384 0.252 1.440 0.015
O7 1.134 -0.908 -1.593 1.203 -0.932 -1.604 1.576 -0.026 -1.877 0.065
H8 -0.282 0.523 2.667 -0.316 0.625 2.635 -0.229 2.021 -3.139 0.157
H9 -2.630 -0.685 0.014 -2.634 -0.569 -0.031 1.493 2.136 1.500 0.087
H10 1.394 1.065 -1.928 1.393 1.038 -1.898 0.625 -0.416 0.722 0.016
H11 1.925 0.400 -0.147 1.831 0.484 -0.251 -0.982 0.276 -2.086 0.166
H12 1.041 -1.440 -0.832 1.013 -1.530 -0.869 -0.456 -1.351 1.270 0.044

Sum of the work: 2.855 eV. Energy above the relaxed shape: 2.551 eV

O=C1N[C@H](Br)[C@@H]1[N+](=O)[O-]

atom x y z x0 y0 z0 Fx Fy Fz work
O1 1.882 0.860 1.274 1.928 0.945 1.236 -0.466 -0.586 -0.627 -0.024
C2 0.813 0.612 0.764 0.861 0.700 0.766 3.068 2.265 2.828 0.176
N3 -0.440 0.869 1.258 -0.433 0.847 1.206 1.889 -2.760 -6.912 0.217
C4 -1.022 0.278 0.034 -1.071 0.324 0.031 -2.458 2.008 -0.002 0.106
Br5 -2.056 -1.311 0.386 -2.090 -1.304 0.295 0.053 -0.085 -0.217 0.009
C6 0.404 0.171 -0.593 0.344 0.177 -0.595 -1.633 -0.375 -1.017 0.049
N7 0.778 -1.257 -0.941 0.742 -1.208 -0.938 -1.120 3.121 -1.054 0.095
O8 1.099 -1.941 -0.060 1.139 -1.914 -0.029 1.409 -2.454 3.784 0.054
O9 0.635 -1.601 -2.071 0.606 -1.536 -2.106 -0.339 -0.144 -2.573 0.045
H10 -0.824 1.112 2.062 -0.818 1.163 2.081 -1.789 1.196 4.327 0.066
H11 -1.728 1.030 -0.471 -1.738 1.001 -0.488 1.060 -1.435 0.465 0.012
H12 0.503 0.848 -1.480 0.530 0.804 -1.458 0.326 -0.751 0.997 0.032

Sum of the work: 0.837 eV. Energy above the relaxed shape: 0.822 eV

O=CCB(O)O

atom x y z x0 y0 z0 Fx Fy Fz work
O1 -0.662 0.187 -2.023 -0.641 0.226 -2.025 -0.051 -0.386 0.982 -0.009
C2 -1.281 0.015 -0.973 -1.299 0.086 -1.016 -1.519 1.450 -2.935 0.128
C3 -0.750 -0.145 0.344 -0.728 -0.119 0.354 1.322 2.156 1.848 0.052
B4 0.857 0.014 0.450 0.848 -0.009 0.495 -1.554 -0.780 -1.331 -0.014
O5 1.676 0.111 -0.616 1.674 0.165 -0.563 0.544 0.287 0.525 0.021
O6 1.308 -0.114 1.678 1.363 -0.103 1.751 3.518 0.136 1.950 0.169
H7 -2.390 0.096 -1.059 -2.399 0.100 -1.091 0.281 -0.346 0.110 -0.004
H8 -1.219 0.667 1.050 -1.230 0.572 1.039 0.505 -1.722 -1.205 0.086
H9 -1.060 -1.120 0.648 -1.061 -1.106 0.695 -0.256 -0.664 0.813 0.015
H10 1.151 0.226 -1.401 1.155 0.222 -1.379 -0.410 -0.029 -0.781 -0.009
H11 2.325 -0.068 1.697 2.320 -0.034 1.742 -2.379 -0.102 0.024 0.005

Sum of the work: 0.439 eV. Energy above the relaxed shape: 0.440 eV

C#C/N=C\C=C/OC

atom x y z x0 y0 z0 Fx Fy Fz work
C1 3.314 -0.972 2.126 3.372 -0.947 2.146 16.295 6.180 4.091 0.591
C2 2.335 -1.371 1.900 2.284 -1.351 1.806 -18.101 -6.884 -4.528 0.606
N3 1.111 -1.944 1.573 1.103 -1.902 1.483 -0.446 2.472 -1.946 0.141
C4 0.319 -1.205 0.731 0.266 -1.229 0.766 -1.919 -6.422 2.516 0.172
C5 0.349 0.025 0.243 0.467 0.106 0.254 4.246 9.454 -1.683 0.624
C6 -0.505 0.835 -0.559 -0.440 0.738 -0.511 0.236 -6.981 3.872 0.439
O7 -1.716 0.174 -0.733 -1.617 0.182 -0.847 0.417 3.575 -2.754 0.192
C8 -2.427 0.991 -1.787 -2.399 0.954 -1.750 -2.369 -4.007 1.520 0.069
H9 4.286 -0.748 2.434 4.329 -0.601 2.447 0.583 0.401 0.072 0.042
H10 -0.661 -1.709 0.419 -0.668 -1.725 0.532 1.521 0.042 0.731 0.036
H11 1.329 0.726 0.554 1.385 0.623 0.492 -2.253 -2.075 -0.823 0.069
H12 -0.205 1.767 -0.909 -0.260 1.740 -0.887 -0.209 1.480 -0.700 -0.022
H13 -3.394 0.324 -1.978 -3.339 0.428 -1.871 1.812 2.168 0.443 0.186
H14 -2.511 1.971 -1.408 -2.587 1.948 -1.343 -0.961 0.984 0.572 0.044
H15 -1.889 1.061 -2.678 -1.900 1.037 -2.715 1.147 -0.389 -1.383 0.024

Sum of the work: 3.213 eV. Energy above the relaxed shape: 3.195 eV